## Proton affinities (calculated, isolated molecules, 298.15 K, ±0.6 kcal/mol)

### CSc1ccc2ccc(C(C)(C)C)cc2n1

{"ion_formed": "CSc1ccc2ccc(C(C)(C)C)cc2[nH+]1", "atom": "N", "proton_affinity_kcal_per_mol": 231.6}
{"ion_formed": "C[SH+]c1ccc2ccc(C(C)(C)C)cc2n1", "atom": "S", "proton_affinity_kcal_per_mol": 203.0}

### CSc1ccc2ccc(C(C)(C)C)nc2c1

{"ion_formed": "CSc1ccc2ccc(C(C)(C)C)[nH+]c2c1", "atom": "N", "proton_affinity_kcal_per_mol": 236.6}
{"ion_formed": "C[SH+]c1ccc2ccc(C(C)(C)C)nc2c1", "atom": "S", "proton_affinity_kcal_per_mol": 202.9}